Enthalpies of isomers (calculated, gas phase, 298.15 K):

**C10H13N3O2 (±0.2 kcal/mol)**

isomer	relative enthalpy (kcal/mol)
CN(/C=C/c1ccc(N)cc1)C[N+](=O)[O-]	0.0
CN(/C=C\c1ccc(N)cc1)C[N+](=O)[O-]	2.4

**C5H8N2O2 (±0.4 kcal/mol)**

isomer	relative enthalpy (kcal/mol)
N/C=C\[C@H]1C[C@@H]1[N+](=O)[O-]	0.0
N[C@H]1C[C@@H]1/C=C/[N+](=O)[O-]	4.9
NC[C@H]1C=C([N+](=O)[O-])C1	9.4
CN(C)[C@H]1C=C1[N+](=O)[O-]	49.8

**C4H4F4O (±0.19 kcal/mol)**

isomer	relative enthalpy (kcal/mol)
O[C@H](F)/C=C/C(F)(F)F	0.0
O[C@H](F)/C=C\C(F)(F)F	2.9

**C8H12O4S (±0.2 kcal/mol)**

isomer	relative enthalpy (kcal/mol)
C[S@](=O)[C@@H](O)[C@H](O)Cc1ccco1	0.0
C[S@](=O)[C@@H](O)[C@@H](O)Cc1ccco1	0.2
C[S@](=O)[C@H](O)[C@@H](O)Cc1ccco1	0.4
C[S@](=O)[C@H](O)[C@H](O)Cc1ccco1	0.9

**C16H25N3O2Si (±0.3 kcal/mol)**

isomer	relative enthalpy (kcal/mol)
CC(=O)c1cc(C(=O)N[C@H]2CCCC[C@@H]2[Si](C)(C)C)ncn1	0.0
CC(=O)c1cc(C(=O)N[C@H]2CCCC[C@H]2[Si](C)(C)C)ncn1	0.4

**C8H10F3NO (±0.2 kcal/mol)**

isomer	relative enthalpy (kcal/mol)
N#C[C@H]1CCC[C@H](OC(F)(F)F)C1	0.0
N#C[C@H]1CCC[C@@H](OC(F)(F)F)C1	0.5

**C11H18N6O5S (±0.3 kcal/mol)**

isomer	relative enthalpy (kcal/mol)
CN(c1nnns1)[C@]12OCNC[C@H]1CO[C@H](CCO)[C@@H]2[N+](=O)[O-]	0.0
CN(c1nnns1)[C@]12OCNC[C@H]1CO[C@@H](CCO)[C@@H]2[N+](=O)[O-]	2.5
CN(c1nnns1)[C@]12OCNC[C@@H]1CO[C@H](CCO)[C@H]2[N+](=O)[O-]	5.3
CN(c1nnns1)[C@]12OCNC[C@H]1CO[C@@H](CCO)[C@H]2[N+](=O)[O-]	6.6

**C11H14F2N2OSi (±0.3 kcal/mol)**

isomer	relative enthalpy (kcal/mol)
C#C[C@H]1c2nonc2C[C@@H]1C(F)(F)[Si](C)(C)C	0.0
C#C[C@H]1c2nonc2C[C@H]1C(F)(F)[Si](C)(C)C	3.1